Geometry and vibrations of C=CCN[C@H](CF)C(=O)O, C6H10FNO2 (calculated, gas phase, Å, at the energy minimum)

Harmonic vibrations (cm^-1): 35, 69, 83, 106, 127, 172, 230, 293, 328, 386, 429, 496, 540, 658, 676, 730, 790, 864, 872, 923, 956, 963, 983, 1019, 1064, 1083, 1110, 1168, 1187, 1241, 1268, 1294, 1321, 1322, 1366, 1379, 1425, 1428, 1463, 1492, 1508, 1517, 1694, 1842, 3045, 3051, 3068, 3095, 3142, 3146, 3151, 3239, 3501, 3529
Zero-point energy: 102.7 kcal/mol
Entropy at 298.15 K (vibrations below 60 cm^-1 counted as 60): 428.8 J/(mol K)
Rotational constants (GHz): 1.425, 0.990, 0.758

20
C=CCN[C@H](CF)C(=O)O C6H10FNO2
H 1.8039 2.1846 -0.7012
O -0.9350 1.4281 -2.0957
O 0.5300 -0.0196 -2.9587
H -2.0051 0.5123 1.4960
H 0.8106 -0.6875 -0.4438
H -1.8849 -0.3758 -0.0154
H -0.4173 -3.2905 1.7042
H -0.2016 -0.9958 2.4953
H -1.3753 -2.7035 0.2373
H 2.6317 0.7086 -1.2717
N -0.3076 0.9330 0.3829
H 0.2134 1.2870 1.1756
C 1.9426 1.1157 -0.5368
C 0.6207 0.3786 -0.5925
C -1.3158 -0.0326 0.8507
H -1.0836 1.7264 -1.1749
C -0.8468 -2.4674 1.1521
C 0.0692 0.5524 -2.0101
F 2.4933 0.9566 0.7277
C -0.7422 -1.2106 1.5791